A distorted molecule, calculated forces (eV/Å, ±0.009) and positions (Å). Atoms in the order of the SMILES, hydrogens last

C[Si](C)(C)/C=C/[C@H]1C[C@H]1Cl:

Energy above the relaxed shape: 0.543 eV

| atom | Fx (eV/Å) | Fy (eV/Å) | Fz (eV/Å) | x (Å) | y (Å) | z (Å) |
| --- | --- | --- | --- | --- | --- | --- |
| C1 | -1.332 | -1.504 | 0.891 | -1.594 | -1.870 | -1.215 |
| Si2 | -0.082 | 1.020 | -0.404 | -1.512 | -0.190 | -0.483 |
| C3 | 1.362 | 2.184 | 0.770 | -3.037 | 0.120 | 0.548 |
| C4 | 1.638 | 0.216 | 0.688 | -1.467 | 1.077 | -1.869 |
| C5 | -2.052 | -1.993 | 1.213 | 0.064 | -0.036 | 0.513 |
| C6 | 1.259 | 0.908 | -0.600 | 1.033 | 0.804 | 0.274 |
| C7 | -0.147 | 3.604 | 0.897 | 2.290 | 0.854 | 1.040 |
| C8 | 0.881 | 1.311 | 0.332 | 2.798 | -0.249 | 1.889 |
| C9 | -0.543 | -1.489 | -1.295 | 3.521 | 0.152 | 0.656 |
| Cl10 | 0.158 | 0.479 | 0.593 | 3.435 | -0.969 | -0.750 |
| H11 | 0.627 | 0.250 | 0.296 | -2.527 | -2.038 | -1.801 |
| H12 | 0.574 | -0.194 | -0.432 | -0.752 | -2.078 | -1.837 |
| H13 | 0.167 | 0.780 | -0.866 | -1.629 | -2.650 | -0.392 |
| H14 | 0.036 | -1.334 | -0.679 | -3.014 | 1.170 | 1.006 |
| H15 | -0.264 | -0.763 | 0.835 | -3.036 | -0.549 | 1.371 |
| H16 | -0.988 | -0.239 | -0.636 | -3.935 | 0.043 | -0.002 |
| H17 | -0.176 | -0.169 | 0.013 | -1.344 | 2.101 | -1.497 |
| H18 | -1.458 | -0.054 | -0.687 | -2.294 | 1.044 | -2.512 |
| H19 | 0.141 | -0.092 | 0.129 | -0.612 | 0.903 | -2.529 |
| H20 | 0.118 | 0.739 | -0.903 | 0.151 | -0.739 | 1.392 |
| H21 | 0.086 | -0.169 | 0.234 | 0.956 | 1.509 | -0.560 |
| H22 | -0.365 | -2.154 | -0.772 | 2.504 | 1.939 | 1.444 |
| H23 | -0.849 | -1.722 | -0.068 | 2.264 | -1.132 | 1.875 |
| H24 | 0.124 | -0.058 | 0.399 | 3.254 | 0.026 | 2.815 |
| H25 | 1.085 | 0.445 | 0.051 | 4.440 | 0.651 | 0.690 |

Bond to hydrogen, length, relaxed length, force on H away from its neighbour:
C1–H11 1.114 1.091 -0.718
C1–H12 1.067 1.090 0.742
C1–H13 1.134 1.092 -1.170
C3–H14 1.146 1.091 -1.493
C3–H15 1.061 1.091 1.129
C3–H16 1.056 1.091 1.189
C4–H17 1.096 1.091 -0.173
C4–H18 1.048 1.091 1.574
C4–H19 1.094 1.091 0.047
C5–H20 1.129 1.088 -1.154
C6–H21 1.095 1.086 -0.293
C7–H22 1.177 1.084 -2.316
C8–H23 1.032 1.079 1.914
C8–H24 1.068 1.080 0.384
C9–H25 1.046 1.079 1.167